**Computed conformers (gas phase, atoms numbered as in the SMILES, hydrogens last, ±0.004 eV)**

**CC(C)(C)/N=C\C=C/c1ccco1**

{"conformer": "1", "shape": "C1-C2-N5-C6 180°; N5-C6-C7-C8 180°; C7-C8-C9-C10 -179°", "delta_e_ev": 0.000}
{"conformer": "2", "shape": "C1-C2-N5-C6 73°; N5-C6-C7-C8 159°; C7-C8-C9-C10 -22°", "delta_e_ev": 0.006}
{"conformer": "3", "shape": "C1-C2-N5-C6 72°; N5-C6-C7-C8 162°; C7-C8-C9-C10 -23°", "delta_e_ev": 0.006}

**CC(C)(C)/N=C\C=C\c1ccco1**

{"conformer": "1", "shape": "C1-C2-N5-C6 63°; N5-C6-C7-C8 -180°; C7-C8-C9-C10 -180°", "delta_e_ev": 0.000}
{"conformer": "2", "shape": "C1-C2-N5-C6 -63°; N5-C6-C7-C8 180°; C7-C8-C9-C10 0°", "delta_e_ev": 0.058}
{"conformer": "3", "shape": "C1-C2-N5-C6 5°; N5-C6-C7-C8 179°; C7-C8-C9-C10 180°", "delta_e_ev": 0.079}

**C#CC[C@@H]1C=N1**

{"conformer": "1", "shape": "C2-C3-C4-C5 -93°", "delta_e_ev": 0.000}
{"conformer": "2", "shape": "C2-C3-C4-C5 148°", "delta_e_ev": 0.026}

**C=Cc1cccc(C(C)=O)c1**

{"conformer": "1", "shape": "C1-C2-C3-C4 4°; C6-C7-C8-C9 -1°", "delta_e_ev": 0.000}
{"conformer": "2", "shape": "C1-C2-C3-C4 -176°; C6-C7-C8-C9 2°", "delta_e_ev": 0.001}
{"conformer": "3", "shape": "C1-C2-C3-C4 -174°; C6-C7-C8-C9 -177°", "delta_e_ev": 0.004}
{"conformer": "4", "shape": "C1-C2-C3-C4 -4°; C6-C7-C8-C9 180°", "delta_e_ev": 0.006}